Computed bond lengths and angles (isolated molecules, atoms numbered as in the SMILES, hydrogens last):

**c1cc2sc(/N=N/Cn3cnc4c3CO4)cc2cn1**

bond: length (Å)
- C1:C2: 1.381
- C2:C3: 1.396
- C3:S4: 1.723
- S4:C5: 1.738
- C5-N6: 1.408
- N6=N7: 1.247
- N7-C8: 1.468
- C8-N9: 1.435
- N9:C10: 1.377
- C10:N11: 1.326
- N11:C12: 1.355
- C12:C13: 1.358
- C13-C14: 1.538
- C14-O15: 1.481
- C5:C16: 1.363
- C16:C17: 1.426
- C17:C18: 1.405
- C18:N19: 1.321
- N19:C1: 1.351
- C17:C3: 1.407
- C13:N9: 1.393
- O15-C12: 1.383

angle: value (degrees)
- C2-C1-N19: 124.6
- C1-C2-C3: 116.9
- C2-C3-S4: 128.5
- C2-C3-C17: 119.8
- S4-C3-C17: 111.7
- C3-S4-C5: 90.6
- S4-C5-N6: 115.6
- S4-C5-C16: 113.9
- N6-C5-C16: 130.5
- C5-N6-N7: 113.5
- N6-N7-C8: 111.3
- N7-C8-N9: 109.8
- C8-N9-C10: 124.0
- C8-N9-C13: 127.2

**CC(C)(C)c1cccc(CC(F)(F)F)c1**

bond: length (Å)
- C1-C2: 1.526
- C2-C3: 1.533
- C2-C4: 1.533
- C2-C5: 1.525
- C5:C6: 1.394
- C6:C7: 1.393
- C7:C8: 1.386
- C8:C9: 1.394
- C9-C10: 1.504
- C10-C11: 1.508
- C11-F12: 1.338
- C11-F13: 1.340
- C11-F14: 1.337
- C9:C15: 1.390
- C15:C5: 1.398

angle: value (degrees)
- C1-C2-C3: 108.4
- C1-C2-C4: 108.3
- C1-C2-C5: 112.2
- C3-C2-C4: 109.3
- C3-C2-C5: 109.3
- C4-C2-C5: 109.4
- C2-C5-C6: 122.9
- C2-C5-C15: 119.4
- C6-C5-C15: 117.7
- C5-C6-C7: 121.0
- C6-C7-C8: 120.5
- C7-C8-C9: 119.6
- C8-C9-C10: 120.4
- C8-C9-C15: 119.3

**S=C(S)Cc1ccc(Cl)cc1**

bond: length (Å)
- S1=C2: 1.624
- C2-S3: 1.743
- C2-C4: 1.516
- C4-C5: 1.511
- C5:C6: 1.392
- C6:C7: 1.390
- C7:C8: 1.387
- C8-Cl9: 1.731
- C8:C10: 1.389
- C10:C11: 1.389
- C11:C5: 1.394

angle: value (degrees)
- S1-C2-S3: 124.9
- S1-C2-C4: 123.3
- S3-C2-C4: 111.8
- C2-C4-C5: 110.4
- C4-C5-C6: 120.8
- C4-C5-C11: 120.2
- C6-C5-C11: 119.0
- C5-C6-C7: 120.9
- C6-C7-C8: 119.0
- C7-C8-Cl9: 119.4
- C7-C8-C10: 121.1
- Cl9-C8-C10: 119.5
- C8-C10-C11: 119.2
- C10-C11-C5: 120.8

**C=CO[C@H](/C=C\c1ccc(N)cc1)CC#N**

bond: length (Å)
- C1=C2: 1.333
- C2-O3: 1.359
- O3-C4: 1.425
- C4-C5: 1.498
- C5=C6: 1.339
- C6-C7: 1.470
- C7:C8: 1.397
- C8:C9: 1.388
- C9:C10: 1.396
- C10-N11: 1.393
- C10:C12: 1.398
- C12:C13: 1.385
- C4-C14: 1.528
- C14-C15: 1.464
- C15#N16: 1.156
- C13:C7: 1.399

angle: value (degrees)
- C1-C2-O3: 128.3
- C2-O3-C4: 116.9
- O3-C4-C5: 110.3
- O3-C4-C14: 105.0
- C5-C4-C14: 112.7
- C4-C5-C6: 126.7
- C5-C6-C7: 127.3
- C6-C7-C8: 123.3
- C6-C7-C13: 119.2
- C8-C7-C13: 117.4
- C7-C8-C9: 121.4
- C8-C9-C10: 120.6
- C9-C10-N11: 120.7
- C9-C10-C12: 118.5